# Computed electron affinities of radicals (isolated molecules, 298.15 K, machine-learned potential, ±0.5 kcal/mol)

radical                          anion                             electron affinity (kcal/mol)
NCC1C[C](N)C(=O)O1               NCC1C[C-](N)C(=O)O1               28.0
NCC1C[C](O)C(=O)O1               NCC1C[C-](O)C(=O)O1               31.0
[NH]CC1CC(N)C(=O)O1              [NH-]CC1CC(N)C(=O)O1              32.6
[NH]CC1CC(CO)OC1=O               [NH-]CC1CC(CO)OC1=O               32.7
[NH]CC1CC(c2ccccc2)C(=O)O1       [NH-]CC1CC(c2ccccc2)C(=O)O1       34.3
[NH]CC1CC(F)OC1=O                [NH-]CC1CC(F)OC1=O                34.3
[NH]CC1CC(O)C(=O)O1              [NH-]CC1CC(O)C(=O)O1              35.4
[NH]CC1CC(Cl)OC1=O               [NH-]CC1CC(Cl)OC1=O               37.3
[NH]C1CC(CN)OC1=O                [NH-]C1CC(CN)OC1=O                38.3
NC[C]1CC(CO)OC1=O                NC[C-]1CC(CO)OC1=O                45.1
NC[C]1CC(F)OC1=O                 NC[C-]1CC(F)OC1=O                 49.1
NCC1C[C](c2ccccc2)C(=O)O1        NCC1C[C-](c2ccccc2)C(=O)O1        49.9
NC[C]1CC(Cl)OC1=O                NC[C-]1CC(Cl)OC1=O                50.8
NCC1CC(C[O])OC1=O                NCC1CC(C[O-])OC1=O                57.9
NCC1CC([O])C(=O)O1               NCC1CC([O-])C(=O)O1               66.2
O=C(O)[C]1CC(Cc2ccccc2)OC1=O     O=C(O)[C-]1CC(Cc2ccccc2)OC1=O     69.2
O=C(O)[C]1CC(O)OC1=O             O=C(O)[C-]1CC(O)OC1=O             74.4
O=C(O)[C]1CC(S)OC1=O             O=C(O)[C-]1CC(S)OC1=O             75.2
O=C(O)C1CC([S])OC1=O             O=C(O)C1CC([S-])OC1=O             76.6
O=C(O)[C]1CC(C(F)(F)F)OC1=O      O=C(O)[C-]1CC(C(F)(F)F)OC1=O      79.4
O=C(O)[C]1CC(Br)OC1=O            O=C(O)[C-]1CC(Br)OC1=O            80.6
O=C(O)[C]1CC([N+](=O)[O-])OC1=O  O=C(O)[C-]1CC([N+](=O)[O-])OC1=O  84.4
[O]C(=O)C1CC(Cc2ccccc2)OC1=O     O=C([O-])C1CC(Cc2ccccc2)OC1=O     90.7
[O]C(=O)C1CC(S)OC1=O             O=C([O-])C1CC(S)OC1=O             96.0
[O]C(=O)C1CC(Br)OC1=O            O=C([O-])C1CC(Br)OC1=O            98.2
[O]C(=O)C1CC(C(F)(F)F)OC1=O      O=C([O-])C1CC(C(F)(F)F)OC1=O      99.8
[O]C(=O)C1CC([N+](=O)[O-])OC1=O  O=C([O-])C1CC([N+](=O)[O-])OC1=O  102.1
[O]C(=O)C1CC(O)OC1=O             O=C([O-])C1CC(O)OC1=O             104.3